**Tautomeric equilibria (calculated, gas phase, 298.15 K, ±1.7 kJ/mol)**

tautomer A     tautomer B     ΔH (A to B) (kJ/mol)  ΔG (A to B) (kJ/mol)  B at equilibrium (%)
CSC=CC(C=O)CF  CSC=CC(=CO)CF  12                    15                    <1